Calculated enthalpies of isomers of C12H13FSi (isolated molecules, 298.15 K, machine-learned potential, ±1 kJ/mol)

| isomer | ΔH relative to the lowest isomer listed (kJ/mol) |
| --- | --- |
| Fc1ccc(/C=C/C=C/C=C/[SiH3])cc1 | 0 |
| Fc1ccc(/C=C/C=C\C=C/[SiH3])cc1 | 14 |
| Fc1ccc(/C=C/C=C\C=C\[SiH3])cc1 | 7 |
| Fc1ccc(/C=C/C=C/C=C\[SiH3])cc1 | 6 |